## Electron affinities of radicals (computed, isolated molecules, 298.15 K, machine-learned potential, ±2 kJ/mol)

radical	anion	electron affinity (kJ/mol)
[CH2]C(=O)C1CN(Br)CCO1	[CH2-]C(=O)C1CN(Br)CCO1	208.9
[CH2]C(=O)C1CN(C(C)(C)C)CCO1	[CH2-]C(=O)C1CN(C(C)(C)C)CCO1	186.0
[CH2]C(=O)C1CN(C(C)=O)CCO1	[CH2-]C(=O)C1CN(C(C)=O)CCO1	218.6
CC(=O)[C]1CN(C(C)=O)CCO1	CC(=O)[C-]1CN(C(C)=O)CCO1	177.7
[CH2]C(=O)N1CCOC(C(C)=O)C1	[CH2-]C(=O)N1CCOC(C(C)=O)C1	185.0